**Proton affinities of CC(=O)CSCC(C)C (computed, isolated molecules, 298.15 K, machine-learned potential, ±2 kJ/mol)**

ion formed: atom; proton affinity (kJ/mol)
- CC(=O)C[SH+]CC(C)C: S; 861
- CC(=[OH+])CSCC(C)C: O; 843